## Isomers, calculated (gas phase, 298.15 K)

### C17H30BrN3O2 (±1.4 kJ/mol)

isomer	enthalpy above the lowest of these (kJ/mol)
NN[C@@](O)([C@@H]1CCCC[C@@H](C(N)=O)C1)[C@@H]1CC[C@H]2CC[C@H]2[C@H]1Br	0
NN[C@@](O)([C@@H]1CCCC[C@H](C(N)=O)C1)[C@H]1CC[C@@H]2CC[C@@H]2[C@@H]1Br	20
NN[C@@](O)([C@@H]1CCCC[C@H](C(N)=O)C1)[C@H]1CC[C@H]2CC[C@H]2[C@H]1Br	28
NN[C@@](O)([C@H]1CCCC[C@@H](C(N)=O)C1)[C@@H]1CC[C@@H]2CC[C@H]2[C@@H]1Br	51

### C10H11F2N (±2 kJ/mol)

isomer	enthalpy above the lowest of these (kJ/mol)
FC(F)c1ccc2c(c1)CCNC2	0
FC(F)c1cccc2c1CCNC2	2
NCc1cccc(/C=C/C(F)F)c1	44
NC/C=C/c1cccc(C(F)F)c1	50
C=C(c1ccccc1CN)C(F)F	55
FC(F)c1ncccc1C1CCC1	82

### C6H11NO4 (±0.9 kJ/mol)

isomer	enthalpy above the lowest of these (kJ/mol)
CO/C=N/OC(=O)CCCO	0
CO/C=N\OC(=O)CCCO	17

### C16H14N2O (±3 kJ/mol)

isomer	enthalpy above the lowest of these (kJ/mol)
CC(=O)c1cccc2nc3c(cc12)[C@@H](C#N)CCC3	0
c1ccc2c(N[C@@H]3CCc4cocc43)cncc2c1	121
c1ccc2cc(COCc3ccnnc3)ccc2c1	164